# Heats of reaction, calculated (gas phase, 298.15 K, ±3 kJ/mol)

reaction: type | reaction enthalpy (kJ/mol) | ΔG (kJ/mol)
CCc1cnccc1[N+](=O)[O-] + O[N+](=O)[O-] ⇌ CCc1cncc([N+](=O)[O-])c1[N+](=O)[O-] + O: nitration of the aromatic ring with nitric acid | -85.9 | -80.4
CCc1cnccc1[N+](=O)[O-] + ClCl ⇌ CC(Cl)c1cnccc1[N+](=O)[O-] + Cl: chlorination of a saturated carbon | -116.7 | -113.8
CCc1cnccc1[N+](=O)[O-] + ClCl ⇌ CCc1cnc(Cl)cc1[N+](=O)[O-] + Cl: chlorination of the aromatic ring | -122.6 | -120.6
CCc1cnccc1[N+](=O)[O-] + O[N+](=O)[O-] ⇌ CCc1cnc([N+](=O)[O-])cc1[N+](=O)[O-] + O: nitration of the aromatic ring with nitric acid | -110.1 | -104.7
CCc1cnccc1[N+](=O)[O-] + ClCl ⇌ O=[N+]([O-])c1ccncc1CCCl + Cl: chlorination of a saturated carbon | -118.4 | -115.4
CCc1cnccc1[N+](=O)[O-] + 3 [H][H] ⇌ CCc1cnccc1N + 2 O: reduction of the nitro group with hydrogen | -483.8 | -470.3
CCc1cnccc1[N+](=O)[O-] + C ⇌ CC + Cc1cnccc1[N+](=O)[O-]: exchange of groups with methane | 9.8 | 5.6
CCc1cnccc1[N+](=O)[O-] + ClCl ⇌ CCc1c([N+](=O)[O-])ccnc1Cl + Cl: chlorination of the aromatic ring | -123.5 | -120.7
CSCC=CC(=O)CBr + Cl ⇌ CSCCC(Cl)C(=O)CBr: addition of hydrogen chloride to the C=C bond | -46.2 | -0.9
CSCC=CC(=O)CBr + C#N ⇌ CSCC=CC(O)(C#N)CBr: addition of hydrogen cyanide to the carbonyl group | -39.5 | 7.6
CSCC=CC(=O)CBr + C ⇌ CC=CCSC + O=CCBr: exchange of groups with methane | 44.1 | 30.6
CSCC=CC(=O)CBr + NO ⇌ CSCC=CC(CBr)=NO + O: oxime formation | -55.1 | -47.7
CSCC=CC(=O)CBr + Cl ⇌ CSCC=CC(=O)CCl + Br: exchange of bromine for chlorine | 11.5 | 9.3
CSCC=CC(=O)CBr + N ⇌ CSCC=CC(=O)CN + Br: exchange of bromine for amino | 9.7 | 8.5
CSCC=CC(=O)CBr + O ⇌ CSCC=CC(O)(O)CBr: hydration of the carbonyl group | -21.4 | 26.9
CSCC=CC(=O)CBr + Br ⇌ CSCC(Br)CC(=O)CBr: addition of hydrogen bromide to the C=C bond | -70.7 | -22.7
O=C(O)c1ccnc(Br)c1 + Cl ⇌ O=C(O)c1ccnc(Cl)c1 + Br: exchange of bromine for chlorine | 2.2 | 2.2
O=C(O)c1ccnc(Br)c1 + ClCl ⇌ O=C(O)c1ccnc(Br)c1Cl + Cl: chlorination of the aromatic ring | -89.0 | -86.4
O=C(O)c1ccnc(Br)c1 + CO ⇌ COC(=O)c1ccnc(Br)c1 + O: esterification with methanol | -22.9 | -17.9
O=C(O)c1ccnc(Br)c1 + ClCl ⇌ O=C(O)c1cc(Cl)nc(Br)c1 + Cl: chlorination of the aromatic ring | -122.0 | -119.9
O=C(O)c1ccnc(Br)c1 + O[N+](=O)[O-] ⇌ O=C(O)c1cc(Br)nc([N+](=O)[O-])c1 + O: nitration of the aromatic ring with nitric acid | -108.0 | -102.3
O=C(O)c1ccnc(Br)c1 ⇌ Brc1ccccn1 + O=C=O: loss of carbon dioxide | -26.1 | -70.6
O=C(O)c1ccnc(Br)c1 + O[N+](=O)[O-] ⇌ O=C(O)c1cc(Br)ncc1[N+](=O)[O-] + O: nitration of the aromatic ring with nitric acid | -84.3 | -78.2
O=C(O)c1ccnc(Br)c1 + CN ⇌ CNC(=O)c1ccnc(Br)c1 + O: condensation of the acid with methylamine | -28.7 | -26.5
ON1CCOC(Cl)C1 + ClCl ⇌ ON1CC(Cl)OCC1Cl + Cl: chlorination of a saturated carbon | -133.0 | -129.3
ON1CCOC(Cl)C1 ⇌ ON1C=COCC1 + Cl: loss of hydrogen chloride | 62.8 | 16.1
ON1CCOC(Cl)C1 + ClCl ⇌ ON1CC(Cl)OC(Cl)C1 + Cl: chlorination of a saturated carbon | -121.2 | -119.1
ON1CCOC(Cl)C1 + O ⇌ OC1CN(O)CCO1 + Cl: exchange of chlorine for hydroxyl | 0.7 | 3.8
CCC(C)CCC1CC1 + C ⇌ CCC + CCCCC1CC1: exchange of groups with methane | 13.6 | 6.0
CCC(C)CCC1CC1 + [H][H] ⇌ CCC(C)CCC(C)C: opening of the three-membered ring with hydrogen | -156.6 | -122.8
CCC(C)CCC1CC1 + [H][H] ⇌ CCCCCC(C)CC: opening of the three-membered ring with hydrogen | -150.9 | -119.1
CCC(C)CCC1CC1 + ClCl ⇌ CCC(C)CCC1CC1Cl + Cl: chlorination of a saturated carbon | -119.9 | -117.3
CCC(C)CCC1CC1 + ClCl ⇌ CCC(C)C(Cl)CC1CC1 + Cl: chlorination of a saturated carbon | -135.5 | -129.6
C#CN1CC(SC)CC1=O + ClCl ⇌ C#CN1C(=O)CC(SC)C1Cl + Cl: chlorination of a saturated carbon | -130.7 | -128.4
C#CN1CC(SC)CC1=O + OO ⇌ C#CN1CC(S(C)=O)CC1=O + O: oxidation of the sulfur atom with hydrogen peroxide | -219.9 | -212.7
C#CN1CC(SC)CC1=O + ClCl ⇌ C#CN1CC(SC)C(Cl)C1=O + Cl: chlorination of a saturated carbon | -110.8 | -110.2
C#CN1CC(SC)CC1=O + [H][H] ⇌ C=CN1CC(SC)CC1=O: hydrogenation of the C#C bond to C=C | -217.6 | -178.3